# Deprotonation enthalpies of NCc1nnnn1C(N)=O, calculated (isolated molecules, 298.15 K, ±2 kJ/mol)

| ion formed | atom | deprotonation enthalpy (kJ/mol) |
| --- | --- | --- |
| [NH-]C(=O)n1nnnc1CN | N | 1401 |